**Computed geometry (gas phase, Å, at the energy minimum)**

48
C15H28N2O2S
C 1.26 0.33 -2.57
H 3.11 0.14 2.78
S 2.46 -0.45 0.61
N -0.78 0.60 2.33
C -2.76 -1.98 -1.39
C 0.78 -0.25 -0.07
H 2.14 2.22 1.84
H -1.29 0.10 -1.91
C 1.49 1.50 2.33
H -2.82 -3.91 -0.46
C -0.77 -0.86 -1.93
H -2.64 -0.32 2.40
C 0.26 1.16 0.17
H 1.39 1.81 3.38
C 0.71 -0.69 -1.56
H 1.52 -0.62 2.80
C -0.42 2.98 1.74
H -2.66 1.22 1.54
H -3.30 -1.02 -1.36
N -0.80 0.73 4.83
H -0.53 3.27 2.79
H 0.26 3.68 1.26
H 0.17 -0.96 0.48
C -3.35 -2.96 -0.41
H 1.08 -0.10 -3.56
H -1.94 -0.23 0.79
H 0.98 -2.78 -1.06
H -1.39 3.06 1.25
H -0.72 1.28 -0.30
H -0.82 -1.25 -2.95
C 1.40 -2.05 -1.75
H -4.40 -3.14 -0.65
O 3.02 1.74 -1.57
C 2.73 0.74 -2.53
C -0.81 0.69 3.66
H -2.82 -2.36 -2.42
H 2.47 -1.99 -1.58
H 3.37 -0.14 -2.37
H 0.92 1.88 -0.30
H 3.10 1.30 -0.72
C 0.13 1.56 1.65
H 2.99 1.16 -3.49
C -2.08 0.31 1.72
H 0.67 1.25 -2.53
H -3.28 -2.58 0.60
H 1.23 -2.40 -2.77
O -1.40 -1.76 -1.04
C 2.14 0.12 2.29
SMILES: CCOC[C@@](C)(CCO)[C@@H]1C[C@@](C)(N(C)C#N)CCS1

48
C15H28N2O2S
H 2.38 -0.19 -0.68
C -0.07 -0.42 -3.10
H 2.02 -4.34 1.35
C -0.78 1.30 1.66
C 0.61 0.21 -1.87
C -1.98 2.18 1.27
H -1.81 -0.61 1.43
C 1.28 1.58 3.13
H 1.59 2.15 4.00
H 0.60 2.14 0.25
C 0.19 1.15 0.48
N -1.48 2.76 4.66
H 0.77 -3.14 1.71
O 1.06 -1.76 -0.51
H 2.75 -2.06 0.62
H -1.82 -1.34 -2.24
H -0.67 0.33 -3.61
H -0.42 -2.42 -2.34
H -1.88 0.08 3.06
H -0.91 -0.40 -0.49
H 0.71 -0.72 -3.80
C -2.74 1.68 0.06
H -0.39 -0.68 2.45
H 1.98 1.76 2.32
N -0.06 2.03 2.74
C 1.36 1.45 -2.35
H 1.01 0.51 0.80
H -2.01 -2.78 -4.02
H -3.56 2.36 -0.17
O -1.40 -2.06 -4.14
C -0.43 0.54 -0.77
H -1.60 3.19 1.06
H 0.67 2.17 -2.80
C 2.02 -2.64 0.04
C 1.66 -0.75 -1.29
H 2.09 1.16 -3.11
C -0.82 2.41 3.77
H 1.89 1.95 -1.54
H 2.57 -3.14 -0.77
C -0.96 -1.63 -2.86
H -2.66 2.25 2.12
H -3.18 0.69 0.24
C -1.24 -0.06 2.18
H 1.29 0.52 3.40
H 0.59 -4.21 0.32
H 2.23 -1.19 -2.12
C 1.31 -3.64 0.91
S -1.73 1.62 -1.43
SMILES: CCOC[C@@](C)(CCO)[C@H]1C[C@@](C)(N(C)C#N)CCS1

48
C15H28N2O2S
H 2.55 2.45 0.44
H -2.91 3.90 -1.47
N -3.12 -0.35 -0.07
H -0.15 -0.78 1.17
C -0.83 -2.05 -2.73
H 0.37 -3.33 1.11
H -2.66 2.81 -0.11
H 0.02 -1.83 -3.38
H -2.57 2.18 -1.75
C -0.07 1.93 0.52
C 1.18 -3.16 0.40
H 0.22 -4.10 -1.29
C -2.33 3.04 -1.12
H 0.04 2.84 1.12
H -1.23 -3.02 -3.02
N -1.55 -2.27 -0.37
C -0.38 -2.03 -1.27
C 1.16 0.99 2.45
H -1.51 -4.33 0.02
H -1.60 -1.29 -2.90
O -0.02 2.26 -0.85
H 0.14 1.05 2.86
H -0.62 4.20 -0.52
H -0.56 0.11 -1.17
H 3.21 0.82 0.62
H -0.57 3.64 -2.19
H 2.03 1.90 4.16
C 0.65 -3.13 -1.03
C 2.37 1.40 0.24
H 2.32 1.27 -0.83
H 2.02 4.01 3.23
H 3.04 2.00 2.71
H 1.57 0.03 2.79
C 2.01 2.06 3.08
C -2.40 -1.25 -0.23
H 1.91 -3.96 0.52
H 1.02 -0.46 -1.62
H -2.51 -3.89 -1.38
C 0.66 -0.48 0.50
H -1.03 1.47 0.78
C 1.06 0.96 0.90
O 1.47 3.35 2.80
H 1.48 -2.95 -1.71
S 2.04 -1.63 0.83
C -0.85 3.36 -1.18
H -3.06 -3.54 0.27
C -2.19 -3.59 -0.38
C 0.19 -0.65 -0.94
SMILES: CCOC[C@@](C)(CCO)[C@H]1C[C@](C)(N(C)C#N)CCS1

37
C11H19N5O2
H -0.54 -4.43 -0.86
C 0.32 0.29 -0.57
C 1.25 -3.29 -0.66
H -1.57 0.96 -1.34
C 1.10 1.49 -1.11
N -0.65 -0.11 2.93
C -0.09 0.51 0.86
H 2.13 -0.79 -0.06
H 0.49 2.39 -1.10
N -0.79 1.18 2.86
H -0.63 2.99 3.87
N -0.69 -0.22 -2.80
N -0.24 -0.52 1.73
C 0.39 -4.47 -0.30
C -0.56 -1.49 -3.20
O 0.54 -2.10 -0.31
H -1.40 4.90 1.98
C -0.47 1.61 1.60
H -1.53 -0.76 -0.95
C 1.24 -0.93 -0.69
H 1.99 1.67 -0.51
H 1.46 -3.27 -1.73
H 0.16 -4.48 0.76
H -1.14 0.38 -3.47
C -0.56 3.07 1.25
N -0.39 -2.60 -3.52
H -2.32 3.46 2.43
H -0.08 -1.49 1.53
H 2.20 -3.31 -0.11
H 0.91 -5.40 -0.55
H -1.08 3.19 0.30
H 0.44 3.49 1.13
C -0.96 0.06 -1.39
H 1.41 1.30 -2.14
C -1.31 3.87 2.31
H 1.58 -1.02 -1.73
O -0.62 3.90 3.54
SMILES: CCOC[C@@](C)(CNC#N)c1[nH]nnc1CCO